Calculated enthalpies of isomers (gas phase, 298.15 K, machine-learned potential, ±1 kJ/mol):

**C8H16N2O3**

| isomer | enthalpy above the lowest of these (kJ/mol) |
| --- | --- |
| COC(=O)[C@@]1(CN)C[C@@H](OC)CN1 | 0.0 |
| COC(=O)[C@@]1(CN)C[C@H](OC)CN1 | 8.6 |

**C13H18Cl2N2O5S**

| isomer | enthalpy above the lowest of these (kJ/mol) |
| --- | --- |
| CCO[C@@]12CCCO[C@]1([C@@](O)(c1[nH]cc(Cl)c1Cl)S(C)(=O)=O)N2 | 0.0 |
| CCO[C@@]12CCCO[C@]1([C@](O)(c1[nH]cc(Cl)c1Cl)S(C)(=O)=O)N2 | 3.5 |

**C14H16F3N3O3**

| isomer | enthalpy above the lowest of these (kJ/mol) |
| --- | --- |
| Cc1c(CC[C@@H]2CO[C@H]3CC[C@@H]23)nnc([N+](=O)[O-])c1C(F)(F)F | 0.0 |
| Cc1c(CC[C@@H]2CO[C@@H]3CC[C@H]23)nnc([N+](=O)[O-])c1C(F)(F)F | 4.8 |

**C17H14**

| isomer | enthalpy above the lowest of these (kJ/mol) |
| --- | --- |
| CC#C/C=C\c1cccc(-c2ccccc2)c1 | 0.0 |
| CC#C/C=C/c1cccc(-c2ccccc2)c1 | 1.2 |

**C8H15NO2**

| isomer | enthalpy above the lowest of these (kJ/mol) |
| --- | --- |
| CC(=O)[C@@H]1CCC[C@H](CO)N1 | 0.0 |
| CC(=O)[C@@H]1CCC[C@@H](CO)N1 | 0.8 |

**C11H16O2**

| isomer | enthalpy above the lowest of these (kJ/mol) |
| --- | --- |
| C=C[C@@H](O/C=C/C1CCC1)C(C)=O | 0.0 |
| C=C[C@@H](O/C=C\C1CCC1)C(C)=O | 5.3 |

**C15H25N5OS**

| isomer | enthalpy above the lowest of these (kJ/mol) |
| --- | --- |
| CSC[C@@H](C)N(C(=O)N[C@H]1C[C@@H](C)[C@H]2CC[C@H]21)c1cn[nH]n1 | 0.0 |
| CSC[C@@H](C)N(C(=O)N[C@H]1C[C@@H](C)[C@@H]2CC[C@@H]21)c1cn[nH]n1 | 5.9 |
| CSC[C@@H](C)N(C(=O)N[C@@H]1C[C@H](C)[C@H]2CC[C@H]21)c1cn[nH]n1 | 8.2 |
| CSC[C@@H](C)N(C(=O)N[C@@H]1C[C@H](C)[C@H]2CC[C@@H]21)c1cn[nH]n1 | 87.1 |

**C7H10F3NO2**

| isomer | enthalpy above the lowest of these (kJ/mol) |
| --- | --- |
| O/N=C/[C@@H]1C[C@@H](C(F)(F)F)C[C@@H]1O | 0.0 |
| O/N=C/[C@@H]1C[C@@H](C(F)(F)F)C[C@H]1O | 4.7 |
| O/N=C\[C@@H]1C[C@@H](C(F)(F)F)C[C@@H]1O | 6.6 |
| O/N=C\[C@@H]1C[C@@H](C(F)(F)F)C[C@H]1O | 8.8 |